**Computed conformers of C#CCNS(=O)(=O)CNC(C)=O (isolated molecules, atoms numbered as in the SMILES, hydrogens last, from a machine-learned potential, ±0.4 kJ/mol)**

| conformer | shape | energy above the lowest (kJ/mol) |
| --- | --- | --- |
| 1 | C2-C3-N4-S5 166°; C3-N4-S5-O6 -47°; N4-S5-C8-N9 64°; S5-C8-N9-C10 -97°; C8-N9-C10-C11 179° | 0.00 |
| 2 | C2-C3-N4-S5 -167°; C3-N4-S5-O6 -180°; N4-S5-C8-N9 -66°; S5-C8-N9-C10 94°; C8-N9-C10-C11 -173° | 0.33 |
| 3 | C2-C3-N4-S5 169°; C3-N4-S5-O6 -164°; N4-S5-C8-N9 56°; S5-C8-N9-C10 -94°; C8-N9-C10-C11 170° | 2.40 |
| 4 | C2-C3-N4-S5 -94°; C3-N4-S5-O6 163°; N4-S5-C8-N9 -56°; S5-C8-N9-C10 93°; C8-N9-C10-C11 -171° | 4.77 |
| 5 | C2-C3-N4-S5 -145°; C3-N4-S5-O6 36°; N4-S5-C8-N9 70°; S5-C8-N9-C10 -97°; C8-N9-C10-C11 177° | 6.11 |